Relaxed molecules, calculated positions (Å). Atoms in the order of the SMILES, hydrogens last

# CC(C)(C)N[C@@H](C(=O)O)C1CC1

Bonds of each atom but hydrogen, with their lengths:
C1: C2 1.523, H13 1.089, H14 1.091, H15 1.089
C2: C1 1.523, C3 1.528, C4 1.523, N5 1.480
C3: C2 1.528, H16 1.092, H17 1.091, H18 1.091
C4: C2 1.523, H19 1.090, H20 1.089, H21 1.091
N5: C2 1.480, C6 1.462, H22 1.013
C6: N5 1.462, C7 1.530, C10 1.507, H23 1.094
C7: C6 1.530, O8 1.199, O9 1.338
O8: C7 1.199
O9: C7 1.338, H24 0.980
C10: C6 1.507, C11 1.505, C12 1.496, H25 1.083
C11: C10 1.505, C12 1.505, H26 1.079, H27 1.081
C12: C10 1.496, C11 1.505, H28 1.078, H29 1.080

Angles: C1–C2–C3 110°, C1–C2–C4 110°, C1–C2–N5 110°, C3–C2–C4 109°, C3–C2–N5 112°, C4–C2–N5 106°, C2–N5–C6 117°, N5–C6–C7 110°, N5–C6–C10 110°, C7–C6–C10 108°, C6–C7–O8 123°, C6–C7–O9 114°, O8–C7–O9 123°, C6–C10–C11 118°, C6–C10–C12 119°, C11–C10–C12 60°, C10–C11–C12 60°, C10–C12–C11 60°

C6 [C@@H]: H23, C7, C10 clockwise seen from N5

atom x y z
C1 -0.546 2.117 0.930
C2 -0.528 0.650 1.340
C3 -1.901 0.022 1.103
C4 -0.166 0.532 2.815
N5 0.534 -0.063 0.595
C6 0.470 -0.018 -0.865
C7 1.366 1.102 -1.398
O8 1.232 1.591 -2.485
O9 2.348 1.446 -0.557
C10 0.953 -1.326 -1.438
C11 -0.045 -2.437 -1.622
C12 0.525 -1.720 -2.816
H13 -1.300 2.647 1.510
H14 -0.793 2.243 -0.125
H15 0.420 2.586 1.112
H16 -1.899 -1.028 1.402
H17 -2.197 0.080 0.055
H18 -2.662 0.540 1.688
H19 -0.919 1.020 3.433
H20 0.800 0.996 3.008
H21 -0.111 -0.515 3.116
H22 0.527 -1.034 0.885
H23 -0.536 0.175 -1.248
H24 2.142 0.954 0.265
H25 1.954 -1.607 -1.135
H26 0.280 -3.449 -1.434
H27 -1.071 -2.229 -1.354
H28 1.236 -2.245 -3.433
H29 -0.113 -1.028 -3.346

# C[C@@H](CC=O)OC(=O)CC(C)(C)C

Bonds of each atom but hydrogen, with their lengths:
C1: C2 1.510, H14 1.088, H15 1.087, H16 1.089
C2: C1 1.510, C3 1.519, O6 1.446, H17 1.087
C3: C2 1.519, C4 1.502, H18 1.093, H19 1.094
C4: C3 1.502, O5 1.206, H20 1.106
O5: C4 1.206
O6: C2 1.446, C7 1.347
C7: O6 1.347, O8 1.207, C9 1.504
O8: C7 1.207
C9: C7 1.504, C10 1.543, H21 1.091, H22 1.090
C10: C9 1.543, C11 1.527, C12 1.527, C13 1.526
C11: C10 1.527, H23 1.091, H24 1.090, H25 1.089
C12: C10 1.527, H26 1.090, H27 1.091, H28 1.091
C13: C10 1.526, H29 1.091, H30 1.091, H31 1.091

Angles: C1–C2–C3 113°, C1–C2–O6 106°, C3–C2–O6 109°, C2–C3–C4 114°, C3–C4–O5 125°, C2–O6–C7 116°, O6–C7–O8 123°, O6–C7–C9 111°, O8–C7–C9 125°, C7–C9–C10 113°, C9–C10–C11 111°, C9–C10–C12 110°, C9–C10–C13 107°, C11–C10–C12 110°, C11–C10–C13 109°, C12–C10–C13 109°

C2 [C@@H]: H17, C3, O6 clockwise seen from C1

atom x y z
C1 -0.530 -1.294 3.247
C2 -0.882 -1.305 1.779
C3 -2.103 -0.463 1.452
C4 -3.396 -1.066 1.922
O5 -3.494 -2.131 2.480
O6 0.266 -0.754 1.093
C7 0.360 -1.030 -0.222
O8 -0.452 -1.691 -0.822
C9 1.577 -0.391 -0.833
C10 1.261 0.900 -1.616
C11 0.397 0.594 -2.837
C12 0.545 1.905 -0.717
C13 2.591 1.490 -2.075
H14 0.361 -1.892 3.425
H15 -1.352 -1.711 3.824
H16 -0.336 -0.276 3.583
H17 -1.041 -2.319 1.421
H18 -2.194 -0.335 0.370
H19 -2.012 0.539 1.882
H20 -4.298 -0.464 1.707
H21 2.290 -0.163 -0.040
H22 2.023 -1.117 -1.513
H23 0.904 -0.104 -3.505
H24 0.203 1.513 -3.391
H25 -0.557 0.151 -2.555
H26 1.124 2.111 0.183
H27 -0.435 1.538 -0.409
H28 0.395 2.844 -1.251
H29 3.133 0.784 -2.706
H30 3.224 1.741 -1.222
H31 2.425 2.400 -2.653

# COP(=O)(OC)Oc1ccc(NC(C)=O)o1

Bonds of each atom but hydrogen, with their lengths:
C1: O2 1.438, H17 1.087, H18 1.085, H19 1.087
O2: C1 1.438, P3 1.562
P3: O2 1.562, O4 1.455, O5 1.565, O7 1.596
O4: P3 1.455
O5: P3 1.565, C6 1.436
C6: O5 1.436, H20 1.087, H21 1.088, H22 1.084
O7: P3 1.596, C8 1.355
C8: O7 1.355, C9 1.347, O16 1.358
C9: C8 1.347, C10 1.445, H23 1.074
C10: C9 1.445, C11 1.352, H24 1.072
C11: C10 1.352, N12 1.386, O16 1.364
N12: C11 1.386, C13 1.369, H25 1.004
C13: N12 1.369, C14 1.508, O15 1.214
C14: C13 1.508, H26 1.088, H27 1.087, H28 1.087
O15: C13 1.214
O16: C8 1.358, C11 1.364

Angles: C1–O2–P3 119°, O2–P3–O4 117°, O2–P3–O5 104°, O2–P3–O7 102°, O4–P3–O5 116°, O4–P3–O7 115°, O5–P3–O7 101°, P3–O5–C6 119°, P3–O7–C8 120°, O7–C8–C9 135°, O7–C8–O16 113°, C9–C8–O16 112°, C8–C9–C10 105°, C9–C10–C11 105°, C10–C11–N12 136°, C10–C11–O16 112°, N12–C11–O16 113°, C11–N12–C13 124°, N12–C13–C14 115°, N12–C13–O15 122°, C14–C13–O15 123°, C8–O16–C11 105°

atom x y z
C1 -3.598 1.663 -1.141
O2 -2.794 0.718 -0.415
P3 -2.232 1.126 0.984
O4 -1.839 2.517 1.152
O5 -3.307 0.588 1.986
C6 -3.199 0.954 3.370
O7 -1.064 0.058 1.192
C8 0.101 0.197 0.514
C9 0.865 1.239 0.132
C10 1.999 0.656 -0.547
C11 1.802 -0.681 -0.495
N12 2.493 -1.800 -0.933
C13 3.683 -1.745 -1.607
C14 4.272 -3.084 -1.973
O15 4.224 -0.693 -1.878
O16 0.640 -0.994 0.148
H17 -4.593 1.710 -0.707
H18 -3.655 1.293 -2.159
H19 -3.131 2.644 -1.118
H20 -3.019 2.022 3.461
H21 -2.389 0.396 3.835
H22 -4.143 0.687 3.831
H23 0.648 2.276 0.308
H24 2.835 1.151 -0.999
H25 2.075 -2.690 -0.729
H26 3.611 -3.920 -1.754
H27 5.203 -3.212 -1.426
H28 4.507 -3.077 -3.034

# COCCO[N+](=O)[O-]

Bonds of each atom but hydrogen, with their lengths:
C1: O2 1.410, H9 1.094, H10 1.086, H11 1.094
O2: C1 1.410, C3 1.405
C3: O2 1.405, C4 1.506, H12 1.093, H13 1.098
C4: C3 1.506, O5 1.438, H14 1.087, H15 1.087
O5: C4 1.438, N6 1.401
N6: O5 1.401, O7 1.196, O8 1.209
O7: N6 1.196
O8: N6 1.209

Angles: C1–O2–C3 112°, O2–C3–C4 108°, C3–C4–O5 113°, C4–O5–N6 114°, O5–N6–O7 113°, O5–N6–O8 118°, O7–N6–O8 129°

atom x y z
C1 1.922 0.990 1.128
O2 0.841 0.087 1.069
C3 0.545 -0.279 -0.255
C4 -0.636 -1.213 -0.235
O5 -1.848 -0.570 0.196
N6 -2.466 0.196 -0.801
O7 -3.450 0.755 -0.414
O8 -1.963 0.204 -1.900
H9 1.704 1.903 0.566
H10 2.076 1.241 2.173
H11 2.834 0.538 0.727
H12 0.332 0.603 -0.865
H13 1.393 -0.806 -0.711
H14 -0.790 -1.676 -1.206
H15 -0.492 -1.975 0.526

# O=C(O)CCC(=O)SCc1ccncc1

Bonds of each atom but hydrogen, with their lengths:
O1: C2 1.202
C2: O1 1.202, O3 1.346, C4 1.503
O3: C2 1.346, H16 0.965
C4: C2 1.503, C5 1.515, H17 1.091, H18 1.089
C5: C4 1.515, C6 1.514, H19 1.091, H20 1.089
C6: C5 1.514, O7 1.207, S8 1.771
O7: C6 1.207
S8: C6 1.771, C9 1.813
C9: S8 1.813, C10 1.499, H21 1.087, H22 1.088
C10: C9 1.499, C11 1.390, C15 1.392
C11: C10 1.390, C12 1.390, H23 1.081
C12: C11 1.390, N13 1.334, H24 1.083
N13: C12 1.334, C14 1.337
C14: N13 1.337, C15 1.387, H25 1.082
C15: C10 1.392, C14 1.387, H26 1.081

Angles: O1–C2–O3 123°, O1–C2–C4 125°, O3–C2–C4 112°, C2–C4–C5 112°, C4–C5–C6 111°, C5–C6–O7 124°, C5–C6–S8 113°, O7–C6–S8 123°, C6–S8–C9 99°, S8–C9–C10 113°, C9–C10–C11 121°, C9–C10–C15 121°, C11–C10–C15 118°, C10–C11–C12 119°, C11–C12–N13 124°, C12–N13–C14 117°, N13–C14–C15 124°, C10–C15–C14 119°

atom x y z
O1 -0.411 -3.382 2.217
C2 -1.539 -3.195 1.845
O3 -2.613 -3.400 2.630
C4 -1.937 -2.733 0.471
C5 -0.729 -2.341 -0.355
C6 -0.053 -1.107 0.203
O7 -0.587 -0.341 0.968
S8 1.594 -0.883 -0.407
C9 1.955 0.732 0.333
C10 1.369 1.872 -0.445
C11 0.271 2.581 0.029
C12 -0.231 3.630 -0.732
N13 0.275 4.009 -1.907
C14 1.329 3.319 -2.355
C15 1.904 2.258 -1.671
H16 -2.274 -3.699 3.483
H17 -2.486 -3.545 -0.007
H18 -2.629 -1.899 0.580
H19 -1.027 -2.106 -1.378
H20 -0.002 -3.151 -0.402
H21 1.574 0.708 1.351
H22 3.041 0.792 0.359
H23 -0.193 2.310 0.967
H24 -1.085 4.195 -0.378
H25 1.732 3.636 -3.308
H26 2.754 1.740 -2.093

# CC(=O)OCC(=S)C(C)(C)C

Bonds of each atom but hydrogen, with their lengths:
C1: C2 1.495, H12 1.087, H13 1.084, H14 1.089
C2: C1 1.495, O3 1.203, O4 1.352
O3: C2 1.203
O4: C2 1.352, C5 1.415
C5: O4 1.415, C6 1.515, H15 1.089, H16 1.090
C6: C5 1.515, S7 1.620, C8 1.523
S7: C6 1.620
C8: C6 1.523, C9 1.538, C10 1.534, C11 1.524
C9: C8 1.538, H17 1.091, H18 1.090, H19 1.088
C10: C8 1.534, H20 1.091, H21 1.090, H22 1.089
C11: C8 1.524, H23 1.086, H24 1.090, H25 1.091

Angles: C1–C2–O3 126°, C1–C2–O4 111°, O3–C2–O4 123°, C2–O4–C5 114°, O4–C5–C6 114°, C5–C6–S7 121°, C5–C6–C8 114°, S7–C6–C8 124°, C6–C8–C9 107°, C6–C8–C10 111°, C6–C8–C11 112°, C9–C8–C10 110°, C9–C8–C11 109°, C10–C8–C11 109°

atom x y z
C1 3.963 -0.735 1.065
C2 2.553 -0.907 0.599
O3 1.738 -1.660 1.065
O4 2.287 -0.087 -0.442
C5 0.934 -0.087 -0.857
C6 0.005 0.669 0.071
S7 0.581 1.620 1.249
C8 -1.477 0.424 -0.182
C9 -1.818 -0.929 0.466
C10 -1.771 0.362 -1.686
C11 -2.353 1.502 0.445
H12 4.650 -0.822 0.227
H13 4.188 -1.478 1.821
H14 4.069 0.266 1.481
H15 0.581 -1.110 -0.976
H16 0.930 0.402 -1.831
H17 -2.870 -1.155 0.285
H18 -1.217 -1.743 0.061
H19 -1.648 -0.887 1.540
H20 -1.489 1.293 -2.180
H21 -2.841 0.216 -1.833
H22 -1.258 -0.462 -2.179
H23 -2.215 1.551 1.521
H24 -2.123 2.484 0.031
H25 -3.399 1.274 0.236

# C#CCc1cccc([Si](C)(C)C)c1

Bonds of each atom but hydrogen, with their lengths:
C1: C2 1.205, H14 1.062
C2: C1 1.205, C3 1.460
C3: C2 1.460, C4 1.515, H15 1.093, H16 1.092
C4: C3 1.515, C5 1.391, C13 1.394
C5: C4 1.391, C6 1.392, H17 1.081
C6: C5 1.392, C7 1.389, H18 1.081
C7: C6 1.389, C8 1.402, H19 1.082
C8: C7 1.402, Si9 1.874, C13 1.397
Si9: C8 1.874, C10 1.868, C11 1.868, C12 1.868
C10: Si9 1.868, H20 1.091, H21 1.091, H22 1.092
C11: Si9 1.868, H23 1.090, H24 1.091, H25 1.092
C12: Si9 1.868, H26 1.090, H27 1.090, H28 1.093
C13: C4 1.394, C8 1.397, H29 1.087

Angles: C1–C2–C3 180°, C2–C3–C4 115°, C3–C4–C5 123°, C3–C4–C13 118°, C5–C4–C13 119°, C4–C5–C6 120°, C5–C6–C7 120°, C6–C7–C8 121°, C7–C8–Si9 122°, C7–C8–C13 117°, Si9–C8–C13 121°, C8–Si9–C10 109°, C8–Si9–C11 109°, C8–Si9–C12 109°, C10–Si9–C11 110°, C10–Si9–C12 109°, C11–Si9–C12 110°, C4–C13–C8 122°

atom x y z
C1 1.362 4.742 -2.650
C2 0.644 3.941 -2.108
C3 -0.226 2.972 -1.447
C4 0.482 1.757 -0.882
C5 1.868 1.641 -0.862
C6 2.463 0.504 -0.322
C7 1.680 -0.517 0.200
C8 0.281 -0.428 0.195
Si9 -0.794 -1.774 0.932
C10 -1.296 -1.282 2.663
C11 0.167 -3.375 0.983
C12 -2.325 -1.985 -0.118
C13 -0.290 0.722 -0.356
H14 1.987 5.453 -3.131
H15 -0.760 3.480 -0.640
H16 -0.987 2.643 -2.157
H17 2.476 2.435 -1.273
H18 3.541 0.419 -0.313
H19 2.164 -1.394 0.610
H20 -1.835 -0.333 2.656
H21 -0.422 -1.163 3.305
H22 -1.947 -2.034 3.113
H23 0.514 -3.660 -0.010
H24 1.038 -3.302 1.636
H25 -0.461 -4.183 1.364
H26 -2.068 -2.249 -1.144
H27 -2.923 -1.074 -0.145
H28 -2.958 -2.779 0.286
H29 -1.372 0.822 -0.386